Enthalpies of isomers of C13H15N (calculated, isolated molecules, 298.15 K, ±0.6 kcal/mol):

isomer: ΔH relative to the lowest isomer listed (kcal/mol)
- Nc1ccc([C@H]2[C@H]3[C@@H](C4CC4)[C@@H]23)cc1: 55.2
- Cc1ccc([C@@H]2C=C[C@@H](N)C=C2)cc1: 3.9
- C[C@@H]1C=C[C@H](c2ccc(N)cc2)C=C1: 0.0